Isomers, computed (gas phase, 298.15 K):

C6H5NO4S (±2 kJ/mol):

isomer: ΔH relative to the lowest isomer listed (kJ/mol)
- CC(=O)Oc1cscc1[N+](=O)[O-]: 4.2
- CSc1cc(C=O)c([N+](=O)[O-])o1: 113.8
- COC(=O)c1cscc1[N+](=O)[O-]: 11.5
- COC(=O)c1ccc([N+](=O)[O-])s1: 0.0

C7H10O3S (±0.9 kJ/mol):

- CC#CC/C(O)=C/S(C)(=O)=O: 0.0
- CC#CC/C(O)=C\S(C)(=O)=O: 28.3